Bonds broken and formed, computed (gas phase, 298.15 K, bond dissociation enthalpies in kJ/mol, ±2 kJ/mol)

C#CCC(=O)C(=O)COC(C)=O + ClCl → C#CC(Cl)C(=O)C(=O)COC(C)=O + Cl; broken C-H in C#CCC(=O)C(=O)COC(C)=O 349, Cl-Cl in ClCl 242; formed C-Cl in C#CC(Cl)C(=O)C(=O)COC(C)=O 253, H-Cl in Cl 431; ΔH 591 - 684 = -93 kJ/mol

Cc1ccc2nc(C3CC3)[nH]c2c1 + BrBr → Cc1ccc2nc(Br)[nH]c2c1 + BrC1CC1; broken C-C in Cc1ccc2nc(C3CC3)[nH]c2c1 500, Br-Br in BrBr 192; formed C-Br in Cc1ccc2nc(Br)[nH]c2c1 349, C-Br in BrC1CC1 324; ΔH 692 - 673 = 19 kJ/mol